**Calculated geometry and vibrations (gas phase, Å, at the energy minimum)**

F[C@H]1CN1c1ccc(C(F)(F)F)cc1, C9H7F4N

Vibrational wavenumbers, cm⁻¹: 9, 55, 65, 116, 147, 207, 245, 296, 371, 401, 416, 424, 464, 522, 549, 584, 599, 631, 655, 720, 752, 794, 839, 849, 861, 941, 968, 983, 1000, 1033, 1088, 1094, 1123, 1132, 1146, 1167, 1172, 1198, 1203, 1237, 1331, 1340, 1359, 1374, 1404, 1450, 1505, 1563, 1632, 1666, 3120, 3194, 3195, 3198, 3212, 3216, 3225
Zero-point energy: 93.0 kcal/mol
Entropy at 298.15 K (vibrations below 60 cm^-1 counted as 60): 451.6 J/(mol K)
Rotational constants (GHz): 1.909, 0.321, 0.302

21
F[C@H]1CN1c1ccc(C(F)(F)F)cc1
F -1.4126 0.7524 -2.7319
C -1.4978 1.9117 -2.0270
C -2.4055 1.9049 -0.8645
N -0.9458 1.9337 -0.7086
C -0.2625 0.8183 -0.1894
C -0.6980 0.2091 0.9839
C 0.0267 -0.8402 1.5338
C 1.1817 -1.2885 0.9069
C 1.9929 -2.3915 1.5107
F 3.0266 -1.9178 2.2252
F 1.2706 -3.1551 2.3377
F 2.5139 -3.1972 0.5765
C 1.6187 -0.6812 -0.2677
C 0.9024 0.3703 -0.8138
H -1.3190 2.7661 -2.6627
H -2.8963 0.9565 -0.6821
H -2.9327 2.7939 -0.5525
H -1.5987 0.5611 1.4665
H -0.3123 -1.3127 2.4436
H 2.5134 -1.0371 -0.7578
H 1.2341 0.8434 -1.7267

F[C@H]1CN1c1ccncc1, C7H7FN2

Vibrational wavenumbers, cm⁻¹: 64, 122, 135, 289, 328, 390, 432, 477, 546, 595, 673, 752, 767, 838, 847, 865, 972, 975, 1003, 1003, 1013, 1078, 1082, 1104, 1130, 1161, 1167, 1237, 1260, 1265, 1353, 1362, 1430, 1447, 1506, 1534, 1616, 1642, 3124, 3175, 3175, 3178, 3202, 3203, 3233
Zero-point energy: 82.6 kcal/mol
Entropy at 298.15 K (vibrations below 60 cm^-1 counted as 60): 372.8 J/(mol K)
Rotational constants (GHz): 3.743, 0.813, 0.689

17
F[C@H]1CN1c1ccncc1
F -2.5595 0.8163 2.1601
C -1.2803 0.5911 1.7791
C -0.6123 -0.6707 2.1459
N -1.0913 -0.4022 0.7833
C -0.1806 -0.1775 -0.2609
C 0.9134 -1.0120 -0.4592
C 1.7425 -0.7696 -1.5471
N 1.5615 0.2201 -2.4233
C 0.5023 1.0096 -2.2171
C -0.3915 0.8581 -1.1678
H -0.7195 1.5140 1.7110
H -1.1736 -1.4243 2.6767
H 0.4557 -0.6397 2.3224
H 1.1115 -1.8355 0.2119
H 2.5999 -1.4068 -1.7209
H 0.3601 1.8080 -2.9334
H -1.2384 1.5211 -1.0607

FC[C@H]1C[N@]1Br, C3H5BrFN

Vibrational wavenumbers, cm⁻¹: 71, 155, 210, 297, 372, 453, 597, 846, 885, 897, 1011, 1054, 1082, 1122, 1150, 1190, 1241, 1274, 1389, 1452, 1499, 1523, 3068, 3126, 3138, 3182, 3238
Zero-point energy: 50.8 kcal/mol
Entropy at 298.15 K (vibrations below 60 cm^-1 counted as 60): 346.4 J/(mol K)
Rotational constants (GHz): 8.740, 0.894, 0.857

11
FC[C@H]1C[N@]1Br
F 2.2568 -0.1978 -0.7002
C 1.0395 0.4379 -0.8871
C -0.0377 -0.3541 -0.2152
C -0.3589 -0.1393 1.2094
N -1.2041 0.4673 0.1603
Br -2.8434 -0.4519 -0.0750
H 0.8633 0.5150 -1.9591
H 1.1008 1.4353 -0.4548
H -0.2397 -1.3348 -0.6230
H 0.1968 0.5905 1.7816
H -0.7734 -0.9682 1.7631